Conformers, computed (gas phase, atoms numbered as in the SMILES, hydrogens last, ±0.004 eV)

**CO[C@@](O)(CC=O)c1ccc(C#N)cc1**

conformer: shape | ΔE (eV)
1: C1-O2-C3-O4 54°; O2-C3-O4-H19 68°; O2-C3-C5-C6 -66°; C3-C5-C6-O7 -26°; O2-C3-C8-C9 142°; hydrogen bond O4-H···O7 1.90 Å | 0.000
2: C1-O2-C3-O4 58°; O2-C3-O4-H19 68°; O2-C3-C5-C6 -175°; C3-C5-C6-O7 115°; O2-C3-C8-C9 137° | 0.140
3: C1-O2-C3-O4 57°; O2-C3-O4-H19 64°; O2-C3-C5-C6 56°; C3-C5-C6-O7 121°; O2-C3-C8-C9 145° | 0.167
4: C1-O2-C3-O4 -63°; O2-C3-O4-H19 90°; O2-C3-C5-C6 -82°; C3-C5-C6-O7 -25°; O2-C3-C8-C9 -36°; hydrogen bond O4-H···O7 1.86 Å | 0.183
5: C1-O2-C3-O4 -64°; O2-C3-O4-H19 -60°; O2-C3-C5-C6 174°; C3-C5-C6-O7 -127°; O2-C3-C8-C9 -36° | 0.191

**O=C(Oc1cccc2nnsc12)[C@@]1([N+](=O)[O-])CCNC1**

1: O1-C2-O3-C4 4°; C2-O3-C4-C5 100°; O1-C2-C13-N14 -128°; C2-C13-N14-O15 36° | 0.000
2: O1-C2-O3-C4 7°; C2-O3-C4-C5 60°; O1-C2-C13-N14 -122°; C2-C13-N14-O15 -154° | 0.006
3: O1-C2-O3-C4 -5°; C2-O3-C4-C5 -88°; O1-C2-C13-N14 120°; C2-C13-N14-O15 149° | 0.069
4: O1-C2-O3-C4 3°; C2-O3-C4-C5 102°; O1-C2-C13-N14 -137°; C2-C13-N14-O15 56° | 0.075
5: O1-C2-O3-C4 -4°; C2-O3-C4-C5 -108°; O1-C2-C13-N14 138°; C2-C13-N14-O15 123° | 0.082

**NC(=O)C/C=C/C(=O)CO**

1: H11-N1-C2-O3 178°; N1-C2-C4-C5 147°; C2-C4-C5-C6 -134°; C5-C6-C7-O8 -180°; C6-C7-C9-O10 -180°; hydrogen bond O10-H···O8 1.99 Å | 0.000
2: H11-N1-C2-O3 0°; N1-C2-C4-C5 -27°; C2-C4-C5-C6 115°; C5-C6-C7-O8 7°; C6-C7-C9-O10 -180°; hydrogen bond O10-H···O8 2.02 Å | 0.015
3: H11-N1-C2-O3 176°; N1-C2-C4-C5 114°; C2-C4-C5-C6 12°; C5-C6-C7-O8 3°; C6-C7-C9-O10 -180°; hydrogen bond O10-H···O8 2.02 Å | 0.032
4: H11-N1-C2-O3 0°; N1-C2-C4-C5 94°; C2-C4-C5-C6 106°; C5-C6-C7-O8 -3°; C6-C7-C9-O10 180°; hydrogen bond O10-H···O8 2.02 Å | 0.052

**NC(=O)C/C=C\C(=O)CO**

1: H11-N1-C2-O3 5°; N1-C2-C4-C5 88°; C2-C4-C5-C6 -99°; C5-C6-C7-O8 22°; C6-C7-C9-O10 180°; hydrogen bond N1-H···O8 2.07 Å; hydrogen bond O10-H···O8 2.02 Å | 0.000
2: H11-N1-C2-O3 2°; N1-C2-C4-C5 -174°; C2-C4-C5-C6 178°; C5-C6-C7-O8 1°; C6-C7-C9-O10 180°; hydrogen bond O10-H···O8 2.01 Å | 0.073

**C=C[C@@H](S/C=C\CO)c1ccc(OC)cc1**

1: C1-C2-C3-S4 109°; C2-C3-S4-C5 180°; C3-S4-C5-C6 -114°; C5-C6-C7-O8 122°; C6-C7-O8-H25 -67° | 0.000
2: C1-C2-C3-S4 115°; C2-C3-S4-C5 -60°; C3-S4-C5-C6 159°; C5-C6-C7-O8 -130°; C6-C7-O8-H25 59° | 0.044
3: C1-C2-C3-S4 110°; C2-C3-S4-C5 175°; C3-S4-C5-C6 151°; C5-C6-C7-O8 -132°; C6-C7-O8-H25 59° | 0.046
4: C1-C2-C3-S4 115°; C2-C3-S4-C5 -62°; C3-S4-C5-C6 -159°; C5-C6-C7-O8 76°; C6-C7-O8-H25 -60° | 0.065
5: C1-C2-C3-S4 118°; C2-C3-S4-C5 73°; C3-S4-C5-C6 -148°; C5-C6-C7-O8 132°; C6-C7-O8-H25 -61° | 0.067

**C=C[C@@H](C)CCC=O**

1: C1-C2-C3-C4 119°; C2-C3-C5-C6 62°; C3-C5-C6-C7 70°; C5-C6-C7-O8 6° | 0.000
2: C1-C2-C3-C4 119°; C2-C3-C5-C6 63°; C3-C5-C6-C7 179°; C5-C6-C7-O8 0° | 0.014
3: C1-C2-C3-C4 124°; C2-C3-C5-C6 64°; C3-C5-C6-C7 65°; C5-C6-C7-O8 -126° | 0.045
4: C1-C2-C3-C4 -1°; C2-C3-C5-C6 -65°; C3-C5-C6-C7 175°; C5-C6-C7-O8 0° | 0.052
5: C1-C2-C3-C4 118°; C2-C3-C5-C6 63°; C3-C5-C6-C7 175°; C5-C6-C7-O8 120° | 0.058